Geometry of C1=C[C@@H](Oc2ccccc2)CC1, C11H12O, computed (gas phase, Å, at the energy minimum)

Rotational constants (GHz): 2.791, 0.505, 0.468

24
C1=C[C@@H](Oc2ccccc2)CC1 C11H12O
C -1.6730 -2.3793 1.8441
C -1.1666 -1.2022 2.2106
C -0.9211 -0.3151 1.0259
O 0.4970 -0.2706 0.8279
C 0.9832 0.6444 -0.0544
C 0.2007 1.5174 -0.8075
C 0.8202 2.4191 -1.6731
C 2.2000 2.4558 -1.7995
C 2.9738 1.5721 -1.0483
C 2.3742 0.6731 -0.1829
C -1.6573 -1.0303 -0.1190
C -1.8671 -2.4783 0.3574
H -1.8924 -3.1924 2.5214
H -0.8973 -0.9117 3.2148
H -1.2757 0.7055 1.1844
H -0.8759 1.5037 -0.7400
H 0.2056 3.0941 -2.2525
H 2.6693 3.1581 -2.4726
H 4.0510 1.5853 -1.1370
H 2.9599 -0.0159 0.4084
H -1.0985 -0.9616 -1.0497
H -2.6238 -0.5499 -0.2729
H -1.1339 -3.1627 -0.0741
H -2.8523 -2.8587 0.0886